## Computed electron affinities of radicals (isolated molecules, 298.15 K, from a machine-learned potential, ±0.5 kcal/mol)

radical: anion | electron affinity (kcal/mol)
C=C(C)C1=N[N]CC1: C=C(C)C1=N[N-]CC1 | 33.0
C#CCC(=O)[CH]OC: C#CCC(=O)[CH-]OC | 38.2
[CH2]C(=O)OC1CC1Br: [CH2-]C(=O)OC1CC1Br | 47.6
C#C[CH]C(=O)COC: C#C[CH-]C(=O)COC | 50.2
COC(=O)C=C=CC[S]: COC(=O)C=C=CC[S-] | 56.9
[C]#CCC(=O)COC: [C-]#CCC(=O)COC | 77.2